Relaxed molecules: computed positions (Å); atoms in no particular order

25
C7H14NO2P
C -0.475 0.086 -0.781
H 1.346 -0.626 2.069
C 0.203 -2.289 1.281
P 0.851 0.906 -1.788
C -0.390 -2.588 2.629
H -0.600 2.882 -1.607
H 0.609 1.339 -4.160
O -0.318 0.768 2.776
H 1.667 -1.045 0.358
C 0.047 0.759 -3.431
H -1.427 0.601 -0.922
O 0.109 -3.046 0.340
C 0.904 -0.945 1.128
H -0.983 1.118 -3.412
H 0.658 2.857 -0.358
H 0.414 -2.697 3.357
N -0.725 0.891 1.431
H -0.812 1.475 3.194
H -0.999 -1.745 2.958
H 0.056 -0.283 -3.750
H -0.564 -0.942 -1.141
C 0.449 2.655 -1.407
C -0.119 0.058 0.669
H 1.078 3.308 -2.012
H -0.977 -3.500 2.585

Bonds of each atom but hydrogen, with their lengths:
C1: P4 1.856, H11 1.092, H21 1.093, C23 1.493
C3: C5 1.503, O12 1.211, C13 1.524
P4: C1 1.856, C10 1.835, C22 1.835
C5: C3 1.503, H16 1.090, H19 1.091, H25 1.085
O8: N17 1.411, H18 0.958
C10: P4 1.835, H7 1.088, H14 1.091, H20 1.090
O12: C3 1.211
C13: H2 1.087, C3 1.524, H9 1.089, C23 1.504
N17: O8 1.411, C23 1.281
C22: P4 1.835, H6 1.092, H15 1.089, H24 1.090
C23: C1 1.493, C13 1.504, N17 1.281

Double bonds: C3=O12, N17=C23

C23=N17 E: C1 and O8 on opposite sides

SMILES: CC(=O)C/C(CP(C)C)=N\O

Atoms in the order of the SMILES: C5, C3, O12, C13, C23, C1, P4, C22, C10, N17, O8

29
C12H12ClF3O
H 1.038 0.875 1.818
H 2.391 3.203 -1.782
C -2.011 -0.133 0.960
C 1.309 0.163 -0.681
F -3.534 -2.246 0.016
C 3.169 1.309 -2.418
C 3.105 -0.070 -2.298
C 0.267 0.118 1.675
F -3.270 -3.260 1.902
H 0.746 2.194 -0.247
H -1.482 0.631 2.926
C 0.279 -0.454 0.228
C -1.162 -0.245 -0.293
C -1.142 0.685 1.895
C 1.402 1.550 -0.820
H -1.195 1.727 1.572
H -3.000 0.290 0.793
H 2.121 -1.708 -1.336
H 0.475 -1.524 0.278
H 3.770 -0.692 -2.877
O -2.159 -1.442 1.576
C 2.174 -0.632 -1.429
H -1.228 0.704 -0.829
C 2.324 2.130 -1.680
Cl 4.316 2.022 -3.501
H 0.461 -0.683 2.384
C -3.307 -2.071 1.326
F -4.371 -1.411 1.804
H -1.491 -1.034 -0.964

Bonds of each atom but hydrogen, with their lengths:
C3: C13 1.518, C14 1.516, H17 1.089, O21 1.454
C4: C12 1.506, C15 1.397, C22 1.393
F5: C27 1.341
C6: C7 1.386, C24 1.390, Cl25 1.731
C7: C6 1.386, H20 1.079, C22 1.392
C8: H1 1.090, C12 1.556, C14 1.535, H26 1.087
F9: C27 1.322
C12: C4 1.506, C8 1.556, C13 1.546, H19 1.089
C13: C3 1.518, C12 1.546, H23 1.092, H29 1.087
C14: C3 1.516, C8 1.535, H11 1.087, H16 1.092
C15: C4 1.397, H10 1.083, C24 1.388
O21: C3 1.454, C27 1.333
C22: C4 1.393, C7 1.392, H18 1.081
C24: H2 1.080, C6 1.390, C15 1.388
Cl25: C6 1.731
C27: F5 1.341, F9 1.322, O21 1.333, F28 1.340
F28: C27 1.340

Aromatic bonds: C4:C15, C4:C22, C6:C7, C6:C24, C7:C22, C15:C24

C12 [C@H]: H19, C4, C13 anticlockwise seen from C8

SMILES: FC(F)(F)O[C@H]1CC[C@H](c2ccc(Cl)cc2)C1

Atoms in the order of the SMILES: F28, C27, F9, F5, O21, C3, C14, C8, C12, C4, C15, C24, C6, Cl25, C7, C22, C13